Calculated positions (Å) and forces (eV/Å, ±0.009), distorted molecules. Atoms in the order of the SMILES, hydrogens last

**C=C[C@@H](OC(=O)C[Si](C)(C)C)c1cccs1**

Energy above the relaxed shape: 8.001 eV

34
positions, forces
C -2.904 2.036 -1.545 -0.435 -0.454 -0.229
C -2.332 1.041 -2.352 -5.724 2.727 1.299
C -1.041 0.494 -2.086 -2.858 1.705 5.214
O -0.571 1.266 -0.934 3.103 -0.037 -1.143
C 0.849 1.248 -1.027 -3.934 3.858 11.270
O 1.524 0.842 -1.798 4.946 -4.061 -9.052
C 1.572 1.741 0.322 -11.576 -0.103 1.803
Si 1.339 0.574 1.886 -2.280 -2.861 -4.584
C -0.535 0.365 2.506 1.705 10.576 -11.022
C 1.751 -1.181 1.039 5.006 2.568 6.790
C 2.469 1.052 3.133 -0.808 -0.296 3.749
C -1.014 -0.837 -1.656 1.197 -7.991 -1.851
C -0.179 -1.906 -2.238 -5.203 -0.722 6.201
C -0.499 -3.221 -1.553 0.071 0.041 -2.670
C -1.762 -3.274 -0.830 8.277 8.895 -7.930
S -2.259 -1.680 -0.782 -1.714 2.157 1.055
H -3.971 2.442 -1.653 1.684 -0.976 -0.442
H -2.426 2.502 -0.631 -0.199 -0.863 -1.502
H -3.024 0.583 -3.119 1.205 0.504 0.717
H -0.548 0.754 -2.870 4.141 0.669 -4.763
H 2.456 2.060 0.139 5.772 2.281 -1.245
H 0.709 2.642 0.569 2.842 -1.570 -0.208
H -1.199 0.154 1.547 1.377 0.262 2.154
H -0.649 1.567 2.704 -0.527 -3.022 0.321
H -0.590 -0.237 3.176 -1.122 -6.737 8.311
H 2.782 -1.238 0.651 -0.589 0.004 -0.090
H 1.065 -1.487 0.452 -4.648 -1.902 -4.489
H 1.710 -1.860 1.946 0.206 0.337 -0.908
H 2.113 1.997 3.575 0.596 -0.039 -0.259
H 2.335 0.315 4.002 0.415 0.810 -1.125
H 3.474 1.052 2.828 1.282 0.283 -0.241
H 0.610 -1.663 -2.798 3.012 0.434 -2.147
H 0.136 -4.110 -1.942 -1.342 1.307 1.243
H -2.061 -3.963 -0.328 -3.878 -7.783 5.774

**C=CCOC/C=C/C(N)=O**

Energy above the relaxed shape: 6.383 eV

21
positions, forces
C 3.234 1.860 0.912 -6.034 16.864 -7.029
C 2.012 1.853 1.124 -7.013 1.092 1.519
C 1.276 0.889 1.925 3.798 -8.044 -8.394
O 0.277 0.141 0.928 0.083 1.212 1.360
C 0.864 -0.524 -0.312 -5.208 1.356 4.345
C -0.330 -0.964 -1.034 -2.555 -1.220 -0.453
C -1.692 -0.922 -0.721 6.714 0.713 -0.197
C -2.511 -1.491 -1.698 -7.591 2.890 5.195
N -3.939 -1.161 -1.302 -0.088 1.094 2.726
O -2.461 -2.125 -2.644 2.385 -3.387 -5.287
H 3.806 1.299 1.114 13.464 -13.475 5.137
H 3.654 2.916 0.484 -0.775 -2.917 0.519
H 1.333 2.629 0.754 0.499 0.134 0.109
H 0.953 1.058 2.806 -3.418 1.813 5.422
H 1.944 -0.105 2.098 -0.663 2.386 0.025
H 1.278 0.262 -0.751 2.890 2.517 -2.454
H 1.341 -1.327 0.076 2.457 -2.294 0.435
H -0.103 -1.564 -1.922 -0.042 0.335 -0.040
H -1.979 -0.437 0.173 -0.730 0.292 0.413
H -4.302 -0.744 -0.302 1.640 -1.587 -3.465
H -4.620 -1.761 -1.755 0.188 0.228 0.111

**CC#C[C@@H]1C[C@H]1c1ccc(C)cc1**

Energy above the relaxed shape: 4.999 eV

27
positions, forces
C -3.829 -2.097 3.665 5.916 1.487 0.927
C -2.444 -1.754 2.910 -2.446 -1.153 0.895
C -1.502 -1.691 2.134 -6.096 -0.597 4.898
C -0.559 -1.348 1.326 8.063 2.075 -5.243
C 0.867 -0.775 1.961 2.160 -3.249 -7.893
C 0.069 0.067 1.082 -3.438 0.714 5.956
C 0.455 0.518 -0.195 7.125 2.493 4.224
C -0.325 0.375 -1.156 -2.213 1.677 -10.682
C 0.194 0.874 -2.457 -1.330 -0.714 -1.549
C 1.503 1.283 -2.715 -4.158 -0.217 -0.479
C 1.844 1.846 -3.962 4.063 0.956 -5.109
C 2.350 1.373 -1.702 0.053 -0.162 6.664
C 1.806 1.171 -0.404 -0.251 -2.434 1.296
H -4.266 -2.839 3.157 -1.395 -3.060 -1.709
H -3.571 -2.381 4.707 -0.509 0.288 -0.733
H -4.445 -1.278 3.580 -1.213 2.008 0.277
H -0.359 -1.981 0.463 -0.001 -0.038 0.166
H 1.835 -1.335 1.547 -2.262 1.405 0.638
H 0.816 -0.858 2.906 -0.457 0.413 6.720
H -0.568 0.767 1.806 1.317 -0.807 -1.963
H -1.328 0.133 -1.319 -1.370 -1.010 1.077
H -0.452 0.891 -3.443 0.850 -0.210 2.354
H 1.977 2.971 -4.112 -1.120 -1.234 0.699
H 2.969 1.614 -4.131 -1.388 0.007 0.160
H 1.411 1.397 -4.901 -0.139 0.602 1.170
H 3.357 1.663 -1.654 1.180 0.510 -0.845
H 2.445 1.171 0.562 -0.942 0.250 -1.919

**C=C/C=C\OCS(C)(=O)=O**

Energy above the relaxed shape: 0.540 eV

20
positions, forces
C 2.208 0.307 -3.150 -0.039 -0.015 0.024
C 1.208 0.290 -2.259 0.030 -0.004 -0.024
C 1.040 1.304 -1.236 -0.026 -0.006 0.022
C 0.075 1.300 -0.312 0.027 -0.009 -0.029
O -0.874 0.307 -0.291 0.003 0.001 -0.006
C -1.756 0.330 0.790 -0.022 0.002 -0.008
S -1.034 -0.362 2.284 -0.276 -0.101 -0.017
C -0.496 -1.959 1.762 -2.863 -1.930 -0.913
O -2.106 -0.505 3.225 0.045 0.046 -0.003
O 0.126 0.415 2.611 0.054 -0.038 -0.009
H 2.948 1.095 -3.144 0.013 0.013 -0.006
H 2.306 -0.465 -3.898 0.001 -0.004 -0.008
H 0.480 -0.510 -2.286 0.002 0.008 0.005
H 1.744 2.124 -1.201 0.005 0.011 0.002
H -0.013 2.052 0.459 -0.003 0.012 0.015
H -2.071 1.338 1.073 0.010 -0.002 0.000
H -2.624 -0.274 0.534 0.019 0.003 0.014
H 0.011 -2.393 2.620 -0.118 -0.125 0.001
H -1.535 -2.673 1.435 3.257 2.234 1.018
H 0.192 -1.840 0.930 -0.115 -0.094 -0.078